# Bond dissociation enthalpies (computed, gas phase, 298.15 K, from a machine-learned potential, ±0.02 eV)

## O=C(NCC(F)(F)F)OCF

bond,radicals formed,bond dissociation enthalpy (eV)
C-F,O=C(NC[C](F)F)OCF + [F] (fluorine atom),5.541
C-F,[CH2]OC(=O)NCC(F)(F)F + [F] (fluorine atom),5.022
N-H,O=C([N]CC(F)(F)F)OCF + [H] (hydrogen atom),4.805
C-N,O=[C]OCF + [NH]CC(F)(F)F,4.472
C-H,O=C(NCC(F)(F)F)O[CH]F + [H] (hydrogen atom),4.438
C-N,[NH]C(=O)OCF + [CH2]C(F)(F)F,4.263
C-O,[O]C(=O)NCC(F)(F)F + [CH2]F,4.159
C-H,O=C(N[CH]C(F)(F)F)OCF + [H] (hydrogen atom),4.152
C-O,O=[C]NCC(F)(F)F + [O]CF,4.152
C-C,[CH2]NC(=O)OCF + F[C](F)F,4.035

## NC(=O)C1CCCC(S(=O)(=O)Nc2cccnn2)SC1

bond,radicals formed,bond dissociation enthalpy (eV)
C-H,NC(=O)C1CCCC(S(=O)(=O)Nc2[c]ccnn2)SC1 + [H] (hydrogen atom),4.894
C-H,NC(=O)C1CCCC(S(=O)(=O)Nc2c[c]cnn2)SC1 + [H] (hydrogen atom),4.858
N-H,[NH]C(=O)C1CCCC(S(=O)(=O)Nc2cccnn2)SC1 + [H] (hydrogen atom),4.857
C-H,NC(=O)C1CCCC(S(=O)(=O)Nc2cc[c]nn2)SC1 + [H] (hydrogen atom),4.760
C-N,[NH]S(=O)(=O)C1CCCC(C(N)=O)CS1 + [c]1cccnn1,4.650
N-H,NC(=O)C1CCCC(S(=O)(=O)[N]c2cccnn2)SC1 + [H] (hydrogen atom),4.425
C-N,[NH2] (amino radical) + O=[C]C1CCCC(S(=O)(=O)Nc2cccnn2)SC1,4.252
C-H,NC(=O)C1[CH]CCC(S(=O)(=O)Nc2cccnn2)SC1 + [H] (hydrogen atom),4.234
C-H,NC(=O)C1C[CH]CC(S(=O)(=O)Nc2cccnn2)SC1 + [H] (hydrogen atom),4.214
C-H,NC(=O)C1CC[CH]C(S(=O)(=O)Nc2cccnn2)SC1 + [H] (hydrogen atom),4.193
C-H,NC(=O)C1[CH]SC(S(=O)(=O)Nc2cccnn2)CCC1 + [H] (hydrogen atom),4.181
C-H,NC(=O)[C]1CCCC(S(=O)(=O)Nc2cccnn2)SC1 + [H] (hydrogen atom),3.932
C-H,NC(=O)C1CCC[C](S(=O)(=O)Nc2cccnn2)SC1 + [H] (hydrogen atom),3.826
C-C,N[C]=O + O=S(=O)(Nc1cccnn1)C1CCC[CH]CS1,3.611
C-S,NC(=O)C1CCC[CH]SC1 + O=[S](=O)Nc1cccnn1,2.921
N-S,NC(=O)C1CCCC([S](=O)=O)SC1 + [NH]c1cccnn1,2.861

## ONC1CCCSCC1

bond,radicals formed,bond dissociation enthalpy (eV)
C-H,ONC1[CH]CCSCC1 + [H] (hydrogen atom),4.251
C-H,ONC1[CH]CSCCC1 + [H] (hydrogen atom),4.207
C-H,ONC1C[CH]CSCC1 + [H] (hydrogen atom),4.192
C-H,ONC1CC[CH]SCC1 + [H] (hydrogen atom),3.995
C-H,ON[C]1CCCSCC1 + [H] (hydrogen atom),3.983
C-H,ONC1C[CH]SCCC1 + [H] (hydrogen atom),3.970
N-H,O[N]C1CCCSCC1 + [H] (hydrogen atom),3.534
O-H,[O]NC1CCCSCC1 + [H] (hydrogen atom),3.259
C-N,[NH]O + [CH]1CCCSCC1,2.964
N-O,[OH] (hydroxyl radical) + [NH]C1CCCSCC1,2.749